## Calculated vibrations (isolated molecules, harmonic)

### C=C[C@H](C[C@H](C=C)C(=C)C)N(C)C, C12H21N

Vibrational wavenumbers, cm⁻¹: 24, 54, 75, 85, 93, 108, 120, 181, 204, 215, 230, 255, 275, 293, 327, 348, 400, 411, 440, 449, 466, 526, 548, 589, 666, 692, 731, 790, 868, 901, 914, 934, 942, 945, 972, 995, 1024, 1027, 1031, 1037, 1062, 1065, 1073, 1100, 1114, 1128, 1176, 1183, 1239, 1256, 1277, 1296, 1306, 1311, 1321, 1328, 1342, 1366, 1393, 1412, 1442, 1453, 1454, 1462, 1472, 1486, 1495, 1497, 1499, 1510, 1513, 1521, 1684, 1692, 1700, 2914, 2929, 2937, 3026, 3039, 3047, 3086, 3088, 3092, 3109, 3126, 3137, 3137, 3141, 3142, 3145, 3147, 3155, 3226, 3234, 3239
Zero-point energy: 8.302 eV
Entropy at 298.15 K (vibrations below 60 cm^-1 counted as 60): 520.7 J/(mol K)
Rotational constants (GHz): 0.993, 0.534, 0.472

### COc1ccc([C@@](N)(C#N)Cc2ccco2)cc1, C14H14N2O2

Vibrational wavenumbers, cm⁻¹: 17, 30, 46, 67, 93, 111, 132, 160, 184, 212, 249, 275, 293, 305, 326, 375, 401, 424, 427, 438, 507, 539, 588, 609, 610, 640, 648, 695, 738, 748, 762, 812, 827, 828, 854, 866, 883, 886, 902, 928, 959, 968, 991, 1029, 1031, 1054, 1081, 1104, 1125, 1135, 1179, 1183, 1201, 1214, 1229, 1237, 1249, 1288, 1296, 1321, 1340, 1348, 1365, 1425, 1450, 1461, 1480, 1507, 1517, 1548, 1552, 1628, 1642, 1659, 1665, 2273, 3023, 3067, 3092, 3126, 3160, 3186, 3197, 3211, 3223, 3260, 3270, 3292, 3504, 3596
Zero-point energy: 6.966 eV
Entropy at 298.15 K (vibrations below 60 cm^-1 counted as 60): 540.4 J/(mol K)
Rotational constants (GHz): 1.222, 0.188, 0.178

### C/C(=N/O)c1ccc(C(F)(F)F)cc1, C9H8F3NO

Vibrational wavenumbers, cm⁻¹: 9, 40, 61, 131, 156, 174, 224, 240, 285, 311, 359, 397, 406, 420, 423, 500, 557, 580, 590, 614, 633, 650, 729, 762, 802, 854, 861, 956, 978, 994, 1037, 1041, 1059, 1088, 1115, 1133, 1178, 1207, 1210, 1309, 1331, 1346, 1359, 1385, 1417, 1445, 1488, 1489, 1558, 1622, 1668, 1697, 3045, 3111, 3154, 3195, 3206, 3214, 3225, 3842
Zero-point energy: 4.331 eV
Entropy at 298.15 K (vibrations below 60 cm^-1 counted as 60): 468.2 J/(mol K)
Rotational constants (GHz): 1.702, 0.327, 0.300